Geometry, computed (isolated molecules, Å, at the energy minimum):

25
C9H12O4
H -3.00 2.81 2.68
H 0.41 1.12 1.11
C 1.91 -1.08 0.54
H 2.52 -0.19 0.61
H -4.00 1.25 0.24
H -1.32 -0.62 -1.26
C -1.98 2.13 0.23
C 3.05 -1.67 -1.59
O 0.07 -1.46 -0.93
H -4.65 2.00 2.47
O 3.47 -2.68 -2.38
H -2.12 2.72 -0.67
C -0.06 0.50 0.37
O -1.89 0.17 -1.08
H 3.51 -2.51 0.29
H -1.36 2.70 0.92
H 3.74 -2.28 -3.22
C -3.32 1.83 0.85
C -1.26 0.88 -0.16
O 3.06 -0.52 -1.94
H 1.71 -1.42 1.56
C 0.58 -0.71 -0.08
C -3.67 2.24 2.06
C 2.62 -2.17 -0.24
H 1.98 -3.04 -0.39

Structure: C=CC/C(O)=C/C(=O)CCC(=O)O

25
C9H12O4
H -2.37 3.95 -3.50
O 1.93 -4.03 2.08
O 0.95 1.63 -2.53
H 1.61 -0.36 -1.21
C 0.32 1.26 -1.39
C 1.01 -3.50 2.64
C -1.73 3.74 -2.66
O 0.46 -3.99 3.77
H -1.14 4.55 -2.26
C 0.33 -2.23 2.21
C 0.25 -0.39 0.49
H 0.44 2.34 -2.94
H 0.40 -1.51 3.02
C -1.69 2.52 -2.11
H 0.83 -2.41 0.12
C -0.81 2.15 -0.96
H -0.37 3.06 -0.53
C 0.91 -1.68 0.93
H -1.36 1.65 -0.17
O -0.65 0.10 1.16
H -2.29 1.72 -2.53
H 1.98 -1.50 1.04
H -0.74 -2.43 2.10
C 0.78 0.16 -0.76
H 0.96 -4.80 3.98

Structure: C=CC/C(O)=C\C(=O)CCC(=O)O

22
C6H10F2O2S2
S 1.32 -1.63 0.59
H 1.15 -0.69 -1.53
F -3.11 1.70 -1.31
H 2.02 0.99 0.37
F -2.20 3.25 -0.07
C -1.41 1.05 0.18
H -1.25 2.36 -1.58
C 1.04 0.98 -0.12
H 1.11 1.62 -1.00
S -1.12 -0.48 -0.76
H 0.02 0.94 1.77
O 2.75 -1.64 0.42
C 0.68 -0.43 -0.59
H -0.04 2.52 0.98
H 1.05 -3.36 -0.99
C -0.07 1.44 0.81
C -1.93 2.11 -0.77
H -0.40 -3.15 0.06
H 1.09 -3.92 0.70
O 0.77 -1.37 1.89
H -2.18 0.87 0.92
C 0.69 -3.17 0.02

Structure: CS(=O)(=O)[C@@H]1CC[C@@H](C(F)F)S1

23
C8H9BN2O3
O 2.95 1.22 0.14
C 0.04 2.16 -2.60
H -3.00 -0.41 -1.25
C 0.16 0.76 -0.91
C -1.17 1.56 -2.56
H -1.56 -1.65 2.86
C -0.26 -0.87 0.75
H -1.99 1.76 -3.23
N -0.80 -2.29 2.65
H -1.19 -3.10 2.19
N 0.13 -1.68 1.80
C -2.00 -0.27 -0.87
C 0.66 0.06 0.19
H 0.97 -1.40 2.27
H -2.24 -1.72 0.67
H 0.47 2.91 -3.24
O 0.87 1.69 -1.61
C -1.57 -1.01 0.22
B 2.10 0.34 0.72
H 2.56 1.65 -0.63
H 3.44 -0.04 2.07
O 2.55 -0.32 1.84
C -1.12 0.64 -1.46

Structure: NNc1ccc2ccoc2c1B(O)O

22
C9H10OS2
H -0.02 3.79 1.65
H 0.68 -1.97 0.41
C -0.23 2.73 1.60
C -0.75 -0.00 1.47
C -1.11 2.15 2.51
H -1.09 -1.63 -3.67
H -2.05 0.33 3.13
C -1.36 0.79 2.44
O 0.82 -0.08 -0.41
C -0.47 -1.19 -2.89
C 0.63 -1.47 -0.56
H 2.65 -1.45 -1.25
H -0.98 -1.06 1.42
H 1.84 -3.04 -1.35
S 1.27 -1.62 -3.21
C 0.13 0.59 0.57
H -0.59 -0.11 -2.88
H 1.08 2.39 -0.08
C 1.72 -1.97 -1.48
C 0.39 1.96 0.63
S -0.96 -1.89 -1.31
H -1.59 2.75 3.27

Structure: c1ccc(O[C@@H]2CSCS2)cc1

29
C10H11N5O3
O 0.92 -2.59 2.74
N 1.76 1.21 -3.04
H 0.82 2.80 -0.87
N 0.49 -1.96 1.57
H 3.32 0.50 -1.93
C 1.49 -0.53 -1.44
H 0.19 3.66 0.55
H -0.72 3.69 -0.99
H 1.89 -1.18 -0.67
H -1.91 0.29 1.71
H -2.31 0.04 -0.66
C -0.38 -1.08 1.99
H -1.49 -1.87 -1.93
C 0.15 -0.56 -1.78
N 0.46 1.14 -3.32
C -0.20 1.06 0.79
H -0.33 -2.29 -0.66
C -0.08 3.10 -0.34
O -0.85 1.95 0.03
C 2.26 0.39 -2.11
N -0.33 0.28 -2.72
N -0.56 -1.07 3.36
C 0.26 -2.00 3.73
C -1.77 -0.75 -0.14
C -0.85 -1.47 -1.14
H 0.46 -2.35 4.73
O 0.92 1.20 1.19
H -2.50 -1.47 0.22
C -1.11 -0.13 1.10

Structure: COC(=O)[C@@H](CCc1ccnnn1)c1ncon1